## Reaction enthalpies from bond strengths (calculated, gas phase, 298.15 K, bond dissociation enthalpies in kJ/mol, ±2 kJ/mol)

C#CCC(=O)CC1CO1 + hydrogen ([H][H]) -> O=CCC1CO1 + propyne (C#CC): ΔH -21 kJ/mol
  broken: C-C in C#CCC(=O)CC1CO1 301, H-H in hydrogen ([H][H]) 435
  formed: C-H in O=CCC1CO1 374, C-H in propyne (C#CC) 383